Calculated positions (Å) and forces (eV/Å, ±0.009), one bond to hydrogen stretched or pressed. Atoms in the order of the SMILES, hydrogens last

molecule	bond	relaxed length (Å)	length (Å)	force on H, away from its neighbour (eV/Å)	energy above the relaxed shape (eV)
O=N[C@@H](C[C@H]1CO1)c1ccc(Cl)cc1	C14–H24	1.083	1.406	-4.757	1.039
Clc1ccc(-c2cccc(C3CC3)c2)cc1	C7–H19	1.082	0.952	6.624	0.376
FC(F)(F)O[SiH2]Cc1ccc(Cl)cc1	C9–H19	1.082	1.299	-4.147	0.548
C#CC[C@@H](C#C)CO	C3–H10	1.091	1.002	3.743	0.151
CC(=O)O[C@@H]1CCC[C@H]1C(=O)N=[N+]=[N-]	C8–H23	1.091	1.310	-3.871	0.518
C/N=C(/COC)C1CC1	C7–H18	1.080	0.993	3.862	0.153
CC(=O)CN(C)/C=C\N(C)C	C11–H26	1.089	1.198	-2.645	0.161

**O=N[C@@H](C[C@H]1CO1)c1ccc(Cl)cc1**

{"atoms": ["O", "N", "C", "C", "C", "C", "O", "C", "C", "C", "C", "Cl", "C", "C", "H", "H", "H", "H", "H", "H", "H", "H", "H", "H"],
 "positions": [[2.142, -1.915, 1.104], [1.846, -0.795, 0.773], [0.379, -0.62, 0.496], [-0.121, 0.471, 1.442], [-0.125, 0.01, 2.869], [-1.198, 0.385, 3.786], [-1.159, -0.921, 3.201], [0.25, -0.248, -0.954], [0.877, 0.89, -1.464], [0.758, 1.225, -2.805], [0.002, 0.415, -3.641], [-0.157, 0.831, -5.314], [-0.626, -0.725, -3.16], [-0.491, -1.053, -1.816], [-0.123, -1.567, 0.702], [0.509, 1.358, 1.338], [-1.135, 0.742, 1.147], [0.839, -0.244, 3.298], [-1.009, 0.413, 4.851], [-1.997, 1.02, 3.423], [1.473, 1.516, -0.813], [1.245, 2.103, -3.202], [-1.206, -1.345, -3.828], [-1.117, -2.21, -1.32]],
 "forces": [[-0.011, 0.02, 0.002], [0.027, -0.011, -0.002], [0.017, 0.007, 0.042], [0.005, 0.031, -0.013], [0.001, -0.017, 0.02], [0.016, -0.013, -0.009], [-0.005, 0.015, 0.009], [-0.172, -0.328, 0.22], [-0.02, -0.014, -0.065], [0.0, 0.005, -0.02], [0.039, 0.038, 0.04], [-0.005, -0.016, 0.021], [-0.185, -0.309, 0.066], [-1.806, -3.333, 1.406], [0.005, 0.022, -0.031], [-0.008, -0.008, 0.006], [0.0, -0.004, 0.005], [-0.004, 0.006, -0.001], [-0.007, 0.002, -0.018], [0.001, -0.005, 0.006], [-0.017, -0.029, 0.007], [0.002, 0.007, -0.005], [0.004, 0.016, -0.01], [2.121, 3.916, -1.672]]}

**Clc1ccc(-c2cccc(C3CC3)c2)cc1**

{"atoms": ["Cl", "C", "C", "C", "C", "C", "C", "C", "C", "C", "C", "C", "C", "C", "C", "C", "H", "H", "H", "H", "H", "H", "H", "H", "H", "H", "H", "H", "H"],
 "positions": [[-4.999, 2.89, 1.938], [-3.499, 2.081, 1.629], [-2.793, 2.369, 0.469], [-1.59, 1.718, 0.232], [-1.08, 0.783, 1.137], [0.2, 0.092, 0.874], [1.102, -0.157, 1.913], [2.3, -0.808, 1.652], [2.61, -1.217, 0.36], [1.727, -0.979, -0.692], [2.074, -1.434, -2.061], [1.611, -0.662, -3.27], [1.011, -2.0, -2.97], [0.527, -0.324, -0.416], [-1.815, 0.516, 2.295], [-3.02, 1.157, 2.547], [-3.176, 3.098, -0.228], [-1.027, 1.959, -0.66], [0.902, 0.14, 2.795], [2.998, -0.992, 2.456], [3.545, -1.726, 0.164], [3.052, -1.889, -2.139], [2.292, -0.583, -4.104], [1.011, 0.217, -3.087], [1.282, -2.833, -3.6], [0.005, -2.029, -2.578], [-0.187, -0.15, -1.213], [-1.45, -0.22, 2.999], [-3.588, 0.94, 3.439]],
 "forces": [[-0.007, 0.001, -0.005], [-0.008, 0.003, 0.014], [0.001, -0.014, 0.028], [0.024, 0.001, -0.014], [0.002, 0.013, -0.027], [0.069, -0.071, -0.078], [1.317, -1.978, -5.919], [-0.014, -0.026, -0.111], [0.046, -0.023, -0.013], [0.026, -0.006, -0.003], [-0.006, -0.003, 0.028], [0.009, 0.021, -0.028], [-0.005, -0.001, -0.005], [-0.064, 0.032, -0.037], [0.036, -0.035, 0.03], [0.005, 0.019, -0.032], [-0.009, 0.007, -0.006], [-0.001, -0.006, 0.007], [-1.396, 2.062, 6.138], [0.0, 0.005, 0.013], [-0.004, 0.009, -0.004], [0.001, -0.005, 0.003], [-0.011, -0.008, 0.015], [0.0, -0.002, 0.001], [0.001, -0.007, -0.001], [0.003, 0.006, -0.001], [0.006, -0.007, -0.003], [-0.01, 0.017, -0.013], [-0.013, 0.0, 0.022]]}

**FC(F)(F)O[SiH2]Cc1ccc(Cl)cc1**

{"atoms": ["F", "C", "F", "F", "O", "Si", "C", "C", "C", "C", "C", "Cl", "C", "C", "H", "H", "H", "H", "H", "H", "H", "H"],
 "positions": [[-3.612, -2.864, -0.47], [-3.336, -2.293, 0.706], [-3.744, -1.015, 0.617], [-4.073, -2.888, 1.63], [-2.049, -2.383, 1.017], [-0.789, -1.572, 0.264], [-0.65, 0.188, 0.854], [0.549, 0.803, 0.183], [0.435, 1.394, -1.077], [1.544, 1.925, -1.725], [2.785, 1.856, -1.108], [4.173, 2.512, -1.908], [2.93, 1.268, 0.14], [1.811, 0.741, 0.775], [0.398, -2.345, 0.649], [-1.012, -1.603, -1.19], [-0.539, 0.201, 1.939], [-1.562, 0.731, 0.604], [-0.727, 1.46, -1.653], [1.45, 2.389, -2.696], [3.902, 1.224, 0.606], [1.923, 0.284, 1.749]],
 "forces": [[-0.001, -0.005, 0.009], [0.014, 0.017, -0.015], [-0.003, 0.005, -0.006], [-0.006, -0.006, 0.014], [-0.006, -0.009, 0.004], [-0.001, -0.01, -0.019], [0.0, -0.012, 0.024], [-0.297, -0.007, -0.085], [-3.261, 0.205, -1.624], [-0.224, 0.042, -0.167], [0.031, -0.032, 0.059], [-0.022, 0.003, -0.002], [-0.031, -0.014, 0.004], [0.06, 0.049, -0.064], [-0.002, 0.005, 0.0], [0.003, -0.002, 0.004], [-0.004, 0.001, 0.004], [0.032, -0.003, -0.002], [3.708, -0.22, 1.845], [0.012, -0.009, 0.017], [0.015, 0.002, 0.003], [-0.017, -0.002, -0.001]]}

**C#CC[C@@H](C#C)CO**

{"atoms": ["C", "C", "C", "C", "C", "C", "C", "O", "H", "H", "H", "H", "H", "H", "H", "H"],
 "positions": [[0.769, 1.407, 2.793], [0.275, 1.291, 1.7], [-0.327, 1.105, 0.382], [-0.469, -0.387, 0.028], [-1.234, -0.54, -1.211], [-1.804, -0.66, -2.268], [0.898, -1.059, -0.129], [1.645, -0.506, -1.192], [1.208, 1.527, 3.752], [0.242, 1.547, -0.315], [-1.307, 1.579, 0.358], [-1.003, -0.89, 0.837], [-2.332, -0.767, -3.182], [1.48, -0.893, 0.776], [0.756, -2.134, -0.262], [1.153, -0.661, -2.004]],
 "forces": [[0.005, 0.003, 0.003], [-0.022, -0.025, 0.071], [-2.015, -1.543, 2.453], [-0.055, -0.042, 0.051], [-0.003, -0.006, -0.028], [0.011, 0.004, 0.023], [0.003, 0.012, 0.018], [-0.014, 0.0, -0.015], [-0.005, 0.0, -0.012], [2.119, 1.647, -2.609], [-0.035, -0.038, 0.05], [0.007, -0.008, -0.012], [-0.001, 0.001, 0.0], [-0.004, -0.006, -0.011], [0.001, -0.007, 0.0], [0.008, 0.008, 0.019]]}

**CC(=O)O[C@@H]1CCC[C@H]1C(=O)N=[N+]=[N-]**

{"atoms": ["C", "C", "O", "O", "C", "C", "C", "C", "C", "C", "O", "N", "N", "N", "H", "H", "H", "H", "H", "H", "H", "H", "H", "H", "H"],
 "positions": [[-1.434, 3.235, 0.545], [-0.851, 2.045, -0.153], [-0.049, 2.084, -1.053], [-1.323, 0.894, 0.362], [-0.822, -0.299, -0.274], [-1.561, -1.493, 0.325], [-0.605, -2.059, 1.372], [0.75, -1.913, 0.685], [0.672, -0.507, 0.059], [1.545, -0.385, -1.155], [1.288, -0.877, -2.225], [2.744, 0.329, -0.881], [3.465, 0.427, -1.899], [4.17, 0.567, -2.761], [-2.516, 3.144, 0.604], [-1.048, 3.277, 1.563], [-1.155, 4.136, 0.012], [-0.97, -0.2, -1.347], [-1.717, -2.232, -0.462], [-2.533, -1.198, 0.712], [-0.834, -3.087, 1.649], [-0.634, -1.451, 2.278], [0.859, -2.805, -0.268], [1.601, -2.018, 1.354], [0.975, 0.236, 0.796]],
 "forces": [[-0.018, 0.006, 0.015], [0.012, -0.016, -0.015], [-0.012, 0.002, 0.016], [-0.003, 0.018, 0.007], [0.009, -0.004, -0.018], [-0.006, -0.005, -0.01], [0.006, -0.176, -0.179], [0.186, -2.208, -2.382], [0.004, -0.172, -0.149], [-0.001, 0.001, -0.002], [-0.001, 0.013, -0.018], [0.011, 0.007, -0.006], [-0.034, -0.005, 0.046], [0.028, 0.005, -0.032], [0.019, 0.0, -0.003], [-0.003, -0.005, -0.007], [0.002, 0.001, 0.0], [0.004, -0.005, 0.005], [0.008, 0.003, 0.018], [-0.007, 0.008, 0.011], [0.004, 0.025, 0.006], [0.048, 0.029, 0.001], [-0.315, 2.646, 2.808], [0.043, -0.141, -0.136], [0.016, -0.029, 0.023]]}

**C/N=C(/COC)C1CC1**

{"atoms": ["C", "N", "C", "C", "O", "C", "C", "C", "C", "H", "H", "H", "H", "H", "H", "H", "H", "H", "H", "H", "H", "H"],
 "positions": [[0.572, 1.901, -1.907], [0.354, 1.779, -0.472], [-0.268, 0.751, -0.037], [-0.474, 0.675, 1.457], [0.107, -0.483, 2.034], [1.518, -0.413, 2.036], [-0.809, -0.334, -0.897], [-1.658, -1.453, -0.349], [-0.268, -1.751, -0.807], [1.243, 2.736, -2.087], [1.011, 0.998, -2.335], [-0.366, 2.104, -2.429], [-0.055, 1.583, 1.897], [-1.538, 0.621, 1.685], [1.922, -0.361, 1.021], [1.88, -1.314, 2.524], [1.864, 0.466, 2.587], [-1.037, -0.046, -1.82], [-2.482, -1.782, -0.962], [-1.831, -1.476, 0.716], [-0.13, -2.277, -1.738], [0.463, -1.951, -0.041]],
 "forces": [[-0.009, 0.056, 0.017], [-0.024, -0.024, 0.023], [0.032, 0.0, 0.055], [-0.005, -0.019, -0.005], [0.008, 0.02, -0.01], [-0.016, 0.005, -0.007], [0.851, -1.066, 3.447], [0.029, -0.004, 0.068], [0.008, -0.012, 0.076], [-0.015, -0.031, -0.004], [0.011, -0.038, -0.017], [-0.003, 0.0, -0.009], [0.008, 0.008, 0.013], [0.005, 0.002, 0.002], [0.01, 0.002, 0.01], [0.004, -0.001, 0.002], [-0.003, -0.008, 0.004], [-0.871, 1.121, -3.592], [-0.009, 0.003, -0.015], [0.006, -0.01, -0.023], [0.0, 0.002, -0.022], [-0.013, -0.008, -0.01]]}

**CC(=O)CN(C)/C=C\N(C)C**

{"atoms": ["C", "C", "O", "C", "N", "C", "C", "C", "N", "C", "C", "H", "H", "H", "H", "H", "H", "H", "H", "H", "H", "H", "H", "H", "H", "H", "H"],
 "positions": [[1.992, -0.949, -0.578], [1.614, 0.486, -0.338], [1.971, 1.386, -1.067], [0.949, 0.83, 0.986], [0.243, -0.248, 1.655], [0.303, -0.162, 3.105], [-0.987, -0.655, 1.159], [-1.5, -0.514, -0.074], [-0.823, 0.125, -1.147], [-0.81, -0.708, -2.339], [-1.362, 1.44, -1.463], [1.176, -1.624, -0.329], [2.828, -1.195, 0.081], [2.304, -1.073, -1.61], [1.766, 1.138, 1.644], [0.32, 1.711, 0.825], [1.343, -0.132, 3.422], [-0.159, -1.045, 3.542], [-0.206, 0.727, 3.495], [-1.591, -1.191, 1.882], [-2.486, -0.938, -0.264], [-1.82, -0.859, -2.745], [-0.384, -1.681, -2.106], [-0.197, -0.228, -3.103], [-2.38, 1.381, -1.871], [-0.65, 1.971, -2.267], [-1.39, 2.052, -0.565]],
 "forces": [[-0.029, -0.041, 0.032], [0.001, 0.018, 0.013], [0.002, 0.008, -0.009], [0.019, -0.018, -0.006], [0.006, 0.012, -0.018], [0.004, -0.041, 0.026], [-0.025, 0.003, -0.009], [-0.021, 0.014, 0.04], [0.031, 0.074, -0.12], [0.036, -0.005, 0.008], [1.437, 1.0, -1.57], [0.026, 0.02, -0.011], [-0.002, 0.003, -0.007], [0.006, 0.002, -0.011], [-0.006, 0.0, -0.002], [-0.011, 0.006, -0.004], [-0.007, 0.002, 0.001], [0.006, 0.02, -0.006], [-0.001, 0.008, -0.001], [0.013, 0.006, -0.007], [0.012, 0.001, -0.004], [-0.014, -0.002, -0.01], [-0.009, 0.008, 0.0], [-0.013, -0.006, 0.011], [0.05, 0.03, -0.082], [-1.571, -1.166, 1.78], [0.064, 0.046, -0.036]]}